Computed tautomers (gas phase, 298.15 K, machine-learned potential, ±3 kJ/mol)

tautomer A: tautomer B; ΔH (A to B) (kJ/mol); ΔG (A to B) (kJ/mol); B at equilibrium (%)
- CCCNS(=O)(=O)c1cccc(NC(C)=O)c1: CCCNS(=O)(=O)c1cccc(N=C(C)O)c1; 43; 46; <1
- CCCNS(=O)(=O)c1cccc(NC(C)=O)c1: C=C(O)Nc1cccc(S(=O)(=O)NCCC)c1; 101; 103; <1